Calculated acidities (isolated molecules, 298.15 K, ±0.5 kcal/mol)

CCC(=O)CBr:

ion formed	atom	deprotonation enthalpy (kcal/mol)
C[CH-]C(=O)CBr	C	357.4
CCC(=O)[CH-]Br	C	357.7

O=C(O)Cc1ncon1:

ion formed	atom	deprotonation enthalpy (kcal/mol)
O=C([O-])Cc1ncon1	O	337.0
O=C(O)[CH-]c1ncon1	C	342.5

CC(CN)C1CCC1:

ion formed	atom	deprotonation enthalpy (kcal/mol)
CC(C[NH-])C1CCC1	N	394.6